Reaction enthalpies from bond strengths (calculated, isolated molecules, 298.15 K, bond dissociation enthalpies in kcal/mol, machine-learned potential, ±0.5 kcal/mol):

C#CCNC(=O)C(S)CN + ClCl → Cl + C#CC(Cl)NC(=O)C(S)CN; broken H-C in C#CCNC(=O)C(S)CN 82.0, Cl-Cl in ClCl 57.8; formed H-Cl in Cl 103.0, C-Cl in C#CC(Cl)NC(=O)C(S)CN 62.4; ΔH 139.8 - 165.4 = -25.6 kcal/mol